Calculated electron affinities of radicals (gas phase, 298.15 K, machine-learned potential, ±1.9 kJ/mol)

radical: anion | electron affinity (kJ/mol)
C=Cc1cc([O])ccn1: C=Cc1cc([O-])ccn1 | 294.4
[NH]CNCC1CC1: [NH-]CNCC1CC1 | 97.5
NC[N]CC1CC1: NC[N-]CC1CC1 | 100.3
[NH]c1cccnc1Cl: [NH-]c1cccnc1Cl | 212.9